## Enthalpies of isomers of C9H11NO, computed (isolated molecules, 298.15 K, ±0.009 eV)

isomer              ΔH relative to the lowest isomer listed (eV)
C/C(Cc1ccccc1)=N\O  0.000
C/C(Cc1ccccc1)=N/O  0.018